Computed bond dissociation enthalpies (gas phase, 298.15 K, from a machine-learned potential, ±1.8 kJ/mol):

CN(C)CN=CCCO

bond: radicals formed, bond dissociation enthalpy (kJ/mol)
C-N: C[N]C + [CH2]N=CCCO, 295
C-N: [CH2]N(C)C + [N]=CCCO, 295
C-H: CN(C)[CH]N=CCCO + hydrogen atom ([H]), 327
C-C: [CH2]C=NCN(C)C + [CH2]O, 330
C-N: methyl radical ([CH3]) + C[N]CN=CCCO, 338
C-H: CN(C)CN=C[CH]CO + hydrogen atom ([H]), 374
C-H: [CH2]N(C)CN=CCCO + hydrogen atom ([H]), 389
C-C: [CH]=NCN(C)C + [CH2]CO, 390
C-H: CN(C)CN=CC[CH]O + hydrogen atom ([H]), 398
C-H: CN(C)CN=[C]CCO + hydrogen atom ([H]), 404
C-O: [CH2]CC=NCN(C)C + hydroxyl radical ([OH]), 408
O-H: CN(C)CN=CCC[O] + hydrogen atom ([H]), 454

CN(C)CN=CCF

C-N: C[N]C + [CH2]N=CCF, 291
C-N: [CH2]N(C)C + [N]=CCF, 293
C-H: CN(C)[CH]N=CCF + hydrogen atom ([H]), 315
C-N: methyl radical ([CH3]) + C[N]CN=CCF, 330
C-H: CN(C)CN=C[CH]F + hydrogen atom ([H]), 365
C-C: [CH]=NCN(C)C + [CH2]F, 374
C-H: [CH2]N(C)CN=CCF + hydrogen atom ([H]), 389
C-H: CN(C)CN=[C]CF + hydrogen atom ([H]), 405
C-F: [CH2]C=NCN(C)C + fluorine atom ([F]), 416

CN=CB(O)O

C-N: methyl radical ([CH3]) + [N]=CB(O)O, 304
C-H: [CH2]N=CB(O)O + hydrogen atom ([H]), 361
C-H: CN=[C]B(O)O + hydrogen atom ([H]), 393
C-B: [CH]=NC + O[B]O, 433
O-H: CN=CB([O])O + hydrogen atom ([H]), 468
B-O: CN=C[B]O + hydroxyl radical ([OH]), 643

CN=CBr

C-Br: [CH]=NC + bromine atom ([Br]), 302
C-N: methyl radical ([CH3]) + [N]=CBr, 327
C-H: [CH2]N=CBr + hydrogen atom ([H]), 372
C-H: CN=[C]Br + hydrogen atom ([H]), 409